**Bond lengths and angles (calculated, gas phase, atoms numbered as in the SMILES, hydrogens last)**

**C[Si](C)(CC(F)F)[C@@]12C[C@@H]3CSS[C@H]3[C@@H]1CCO2**

bond: length (Å)
C1-Si2: 1.865
Si2-C3: 1.865
Si2-C4: 1.886
C4-C5: 1.496
C5-F6: 1.363
C5-F7: 1.371
Si2-C8: 1.896
C8-C9: 1.554
C9-C10: 1.523
C10-C11: 1.515
C11-S12: 1.850
S12-S13: 2.091
S13-C14: 1.800
C14-C15: 1.523
C15-C16: 1.528
C16-C17: 1.520
C17-O18: 1.424
C15-C8: 1.575
O18-C8: 1.446
C14-C10: 1.521

angle: value (degrees)
C1-Si2-C3: 110.6
C1-Si2-C4: 111.7
C1-Si2-C8: 110.2
C3-Si2-C4: 107.0
C3-Si2-C8: 109.1
C4-Si2-C8: 108.1
Si2-C4-C5: 116.0
C4-C5-F6: 111.1
C4-C5-F7: 110.4
F6-C5-F7: 105.9
Si2-C8-C9: 115.5
Si2-C8-C15: 113.6
Si2-C8-O18: 104.3
C9-C8-C15: 105.4

**C[Si](C)(CC(F)F)[C@@]12C[C@@H]3CSS[C@H]3[C@H]1CCO2**

bond: length (Å)
C1-Si2: 1.868
Si2-C3: 1.871
Si2-C4: 1.889
C4-C5: 1.500
C5-F6: 1.368
C5-F7: 1.367
Si2-C8: 1.948
C8-C9: 1.541
C9-C10: 1.542
C10-C11: 1.510
C11-S12: 1.858
S12-S13: 2.102
S13-C14: 1.807
C14-C15: 1.532
C15-C16: 1.513
C16-C17: 1.552
C17-O18: 1.453
C15-C8: 1.528
O18-C8: 1.442
C14-C10: 1.544

angle: value (degrees)
C1-Si2-C3: 108.6
C1-Si2-C4: 108.9
C1-Si2-C8: 109.2
C3-Si2-C4: 104.1
C3-Si2-C8: 116.1
C4-Si2-C8: 109.7
Si2-C4-C5: 118.7
C4-C5-F6: 110.2
C4-C5-F7: 110.1
F6-C5-F7: 106.1
Si2-C8-C9: 110.7
Si2-C8-C15: 120.4
Si2-C8-O18: 106.9
C9-C8-C15: 100.1

**C[Si](C)(CC(F)F)C1CCCCC1**

bond: length (Å)
C1-Si2: 1.869
Si2-C3: 1.865
Si2-C4: 1.893
C4-C5: 1.497
C5-F6: 1.365
C5-F7: 1.367
Si2-C8: 1.880
C8-C9: 1.535
C9-C10: 1.526
C10-C11: 1.524
C11-C12: 1.524
C12-C13: 1.526
C13-C8: 1.536

angle: value (degrees)
C1-Si2-C3: 109.7
C1-Si2-C4: 106.8
C1-Si2-C8: 110.8
C3-Si2-C4: 110.3
C3-Si2-C8: 110.4
C4-Si2-C8: 108.8
Si2-C4-C5: 115.2
C4-C5-F6: 111.2
C4-C5-F7: 110.5
F6-C5-F7: 106.1
Si2-C8-C9: 112.8
Si2-C8-C13: 112.0
C9-C8-C13: 110.0
C8-C9-C10: 111.8

**C[Si](C)(CC(F)F)[C@@H]1CCO1**

bond: length (Å)
C1-Si2: 1.863
Si2-C3: 1.864
Si2-C4: 1.887
C4-C5: 1.498
C5-F6: 1.364
C5-F7: 1.372
Si2-C8: 1.885
C8-C9: 1.544
C9-C10: 1.532
C10-O11: 1.445
O11-C8: 1.471

angle: value (degrees)
C1-Si2-C3: 111.3
C1-Si2-C4: 111.5
C1-Si2-C8: 110.1
C3-Si2-C4: 108.4
C3-Si2-C8: 109.2
C4-Si2-C8: 106.1
Si2-C4-C5: 113.8
C4-C5-F6: 111.2
C4-C5-F7: 110.2
F6-C5-F7: 106.0
Si2-C8-C9: 120.9
Si2-C8-O11: 109.7
C9-C8-O11: 90.6
C8-C9-C10: 84.9

**C[Si](C)(CC(F)F)c1[nH]nnc1F**

bond: length (Å)
C1-Si2: 1.857
Si2-C3: 1.857
Si2-C4: 1.894
C4-C5: 1.499
C5-F6: 1.358
C5-F7: 1.379
Si2-C8: 1.866
C8:N9: 1.363
N9:N10: 1.332
N10:N11: 1.310
N11:C12: 1.339
C12-F13: 1.322
C12:C8: 1.379

angle: value (degrees)
C1-Si2-C3: 112.0
C1-Si2-C4: 107.8
C1-Si2-C8: 107.2
C3-Si2-C4: 111.7
C3-Si2-C8: 109.9
C4-Si2-C8: 108.1
Si2-C4-C5: 116.7
C4-C5-F6: 110.7
C4-C5-F7: 110.4
F6-C5-F7: 106.1
Si2-C8-N9: 127.7
Si2-C8-C12: 132.4
N9-C8-C12: 99.9
C8-N9-N10: 113.3

**C[Si](C)(CC(F)F)c1cc(NN)sn1**

bond: length (Å)
C1-Si2: 1.864
Si2-C3: 1.863
Si2-C4: 1.881
C4-C5: 1.498
C5-F6: 1.370
C5-F7: 1.365
Si2-C8: 1.878
C8:C9: 1.421
C9:C10: 1.375
C10-N11: 1.383
N11-N12: 1.413
C10:S13: 1.713
S13:N14: 1.657
N14:C8: 1.331

angle: value (degrees)
C1-Si2-C3: 110.4
C1-Si2-C4: 108.1
C1-Si2-C8: 109.3
C3-Si2-C4: 112.2
C3-Si2-C8: 109.2
C4-Si2-C8: 107.5
Si2-C4-C5: 115.4
C4-C5-F6: 110.4
C4-C5-F7: 110.8
F6-C5-F7: 105.9
Si2-C8-C9: 127.1
Si2-C8-N14: 117.4
C9-C8-N14: 115.5
C8-C9-C10: 110.6